**Calculated conformers (gas phase, atoms numbered as in the SMILES, hydrogens last, ±0.4 kJ/mol)**

**NC(=O)[C@]1(C(F)F)CC[C@H]1[N+](=O)[O-]**

| conformer | shape | relative energy (kJ/mol) |
| --- | --- | --- |
| 1 | H14-N1-C2-O3 -4°; N1-C2-C4-C5 34°; C2-C4-C5-F6 -70°; C9-C10-N11-O12 149° | 0.0 |
| 2 | H14-N1-C2-O3 -9°; N1-C2-C4-C5 -95°; C2-C4-C5-F6 60°; C9-C10-N11-O12 -6°; hydrogen bond N1-H···O13 2.17 Å | 3.2 |
| 3 | H14-N1-C2-O3 -179°; N1-C2-C4-C5 -79°; C2-C4-C5-F6 -57°; C9-C10-N11-O12 -173°; hydrogen bond N1-H···O12 2.30 Å | 7.0 |
| 4 | H14-N1-C2-O3 4°; N1-C2-C4-C5 30°; C2-C4-C5-F6 -64°; C9-C10-N11-O12 27° | 8.3 |
| 5 | H14-N1-C2-O3 -171°; N1-C2-C4-C5 -48°; C2-C4-C5-F6 69°; C9-C10-N11-O12 45° | 10.6 |

**NC(=O)[C@]1([C@H](O)[C@H]2CCCCCN2)[C@@H](NO)NC[C@@H]1NO**

| conformer | shape | relative energy (kJ/mol) |
| --- | --- | --- |
| 1 | H22-N1-C2-O3 -165°; N1-C2-C4-C5 -75°; C2-C4-C5-O6 -145°; C4-C5-O6-H25 56°; C4-C5-C7-C8 175°; hydrogen bond N1-H···N13 1.92 Å; hydrogen bond O16-H···O3 1.78 Å | 0.0 |
| 2 | H22-N1-C2-O3 -2°; N1-C2-C4-C5 35°; C2-C4-C5-O6 -81°; C4-C5-O6-H25 -56°; C4-C5-C7-C8 -73°; hydrogen bond N1-H···O6 2.07 Å; hydrogen bond N15-H···N13 2.26 Å; hydrogen bond O16-H···N17 2.11 Å; hydrogen bond N20-H···O3 2.14 Å | 1.3 |
| 3 | H22-N1-C2-O3 10°; N1-C2-C4-C5 -67°; C2-C4-C5-O6 74°; C4-C5-O6-H25 -69°; C4-C5-C7-C8 -179°; hydrogen bond N20-H···O6 2.18 Å | 2.2 |
| 4 | H22-N1-C2-O3 174°; N1-C2-C4-C5 -97°; C2-C4-C5-O6 79°; C4-C5-O6-H25 -168°; C4-C5-C7-C8 -169°; hydrogen bond N13-H···O3 1.97 Å; hydrogen bond O16-H···N17 2.12 Å; hydrogen bond N20-H···O6 2.06 Å | 7.5 |
| 5 | H22-N1-C2-O3 -8°; N1-C2-C4-C5 148°; C2-C4-C5-O6 -78°; C4-C5-O6-H25 88°; C4-C5-C7-C8 147°; hydrogen bond N1-H···N17 1.98 Å; hydrogen bond O21-H···O3 2.27 Å | 8.6 |

**NC(=O)[C@]1([C@H](O)[C@@H]2CCCCCN2)[C@@H](NO)NC[C@H]1NO**

| conformer | shape | relative energy (kJ/mol) |
| --- | --- | --- |
| 1 | H22-N1-C2-O3 -164°; N1-C2-C4-C5 -58°; C2-C4-C5-O6 80°; C4-C5-O6-H25 66°; C4-C5-C7-C8 -53°; hydrogen bond N1-H···O6 2.12 Å; hydrogen bond N13-H···O6 2.17 Å; hydrogen bond N17-H···O16 2.21 Å; hydrogen bond N20-H···O16 2.09 Å | 0.0 |
| 2 | H22-N1-C2-O3 -162°; N1-C2-C4-C5 -58°; C2-C4-C5-O6 76°; C4-C5-O6-H25 68°; C4-C5-C7-C8 94°; hydrogen bond N1-H···O6 2.09 Å | 14.4 |
| 3 | H22-N1-C2-O3 -8°; N1-C2-C4-C5 151°; C2-C4-C5-O6 57°; C4-C5-O6-H25 -47°; C4-C5-C7-C8 44°; hydrogen bond N1-H···N17 1.96 Å; hydrogen bond O6-H···O3 1.78 Å; hydrogen bond N15-H···N13 1.96 Å; hydrogen bond N20-H···O6 2.16 Å | 18.4 |
| 4 | H22-N1-C2-O3 154°; N1-C2-C4-C5 -131°; C2-C4-C5-O6 -162°; C4-C5-O6-H25 -67°; C4-C5-C7-C8 -55°; hydrogen bond N13-H···O6 2.14 Å; hydrogen bond N15-H···O6 2.09 Å | 20.2 |
| 5 | H22-N1-C2-O3 15°; N1-C2-C4-C5 -12°; C2-C4-C5-O6 62°; C4-C5-O6-H25 -131°; C4-C5-C7-C8 -117°; hydrogen bond N1-H···O6 2.07 Å; hydrogen bond O6-H···N13 1.75 Å; hydrogen bond O21-H···O6 1.94 Å | 21.5 |

**NC(=O)[C@]1(/C=C/[C@H]2CC[C@H]3CCC[C@@H]3C2)CO1**

| conformer | shape | relative energy (kJ/mol) |
| --- | --- | --- |
| 1 | H18-N1-C2-O3 -5°; N1-C2-C4-C5 -146°; C2-C4-C5-C6 140°; C5-C6-C7-C8 8°; C6 on C7 axial; C11 on C10 equatorial; C13 on C14 equatorial | 0.0 |
| 2 | H18-N1-C2-O3 -170°; N1-C2-C4-C5 -146°; C2-C4-C5-C6 147°; C5-C6-C7-C8 -134°; C6 on C7 axial; C11 on C10 equatorial; C13 on C14 equatorial | 0.7 |
| 3 | H18-N1-C2-O3 -7°; N1-C2-C4-C5 -150°; C2-C4-C5-C6 -117°; C5-C6-C7-C8 -136°; C6 on C7 axial; C11 on C10 equatorial; C13 on C14 equatorial | 7.3 |
| 4 | H18-N1-C2-O3 -173°; N1-C2-C4-C5 -142°; C2-C4-C5-C6 -78°; C5-C6-C7-C8 11°; C6 on C7 axial; C11 on C10 equatorial; C13 on C14 equatorial | 12.7 |

**NC(=O)[C@]1(/C=C/[C@H]2CC[C@@H]3CCC[C@H]3C2)CO1**

| conformer | shape | relative energy (kJ/mol) |
| --- | --- | --- |
| 1 | H18-N1-C2-O3 -170°; N1-C2-C4-C5 -146°; C2-C4-C5-C6 145°; C5-C6-C7-C8 120°; C6 on C7 equatorial; C11 on C10 equatorial; C13 on C14 equatorial | 0.0 |
| 2 | H18-N1-C2-O3 -6°; N1-C2-C4-C5 -146°; C2-C4-C5-C6 144°; C5-C6-C7-C8 -123°; C6 on C7 equatorial; C11 on C10 equatorial; C13 on C14 equatorial | 1.3 |
| 3 | H18-N1-C2-O3 -168°; N1-C2-C4-C5 -148°; C2-C4-C5-C6 -120°; C5-C6-C7-C8 120°; C6 on C7 equatorial; C11 on C10 equatorial; C13 on C14 equatorial | 8.8 |
| 4 | H18-N1-C2-O3 -173°; N1-C2-C4-C5 -141°; C2-C4-C5-C6 -74°; C5-C6-C7-C8 -122°; C6 on C7 equatorial; C11 on C10 equatorial; C13 on C14 equatorial | 13.2 |

**NC(=O)[C@]1(/C=C/[C@H]2CC[C@@H]3CCC[C@@H]3C2)CO1**

| conformer | shape | relative energy (kJ/mol) |
| --- | --- | --- |
| 1 | H18-N1-C2-O3 -5°; N1-C2-C4-C5 -145°; C2-C4-C5-C6 143°; C5-C6-C7-C8 -4°; C6 on C7 equatorial; C11 on C10 equatorial; C13 on C14 axial | 0.0 |
| 2 | H18-N1-C2-O3 -170°; N1-C2-C4-C5 -146°; C2-C4-C5-C6 141°; C5-C6-C7-C8 -126°; C6 on C7 equatorial; C11 on C10 equatorial; C13 on C14 axial | 0.3 |
| 3 | H18-N1-C2-O3 -167°; N1-C2-C4-C5 -149°; C2-C4-C5-C6 -119°; C5-C6-C7-C8 -1°; C6 on C7 equatorial; C11 on C10 equatorial; C13 on C14 axial | 9.0 |
| 4 | H18-N1-C2-O3 9°; N1-C2-C4-C5 -21°; C2-C4-C5-C6 124°; C5-C6-C7-C8 118°; C6 on C7 equatorial; C11 on C10 equatorial; C13 on C14 axial | 13.8 |